## Calculated reaction energies (isolated molecules, 298.15 K, from a machine-learned potential, ±3 kJ/mol)

| reaction | type | reaction enthalpy (kJ/mol) | Gibbs energy of reaction (kJ/mol) |
| --- | --- | --- | --- |
| O=C(O)N1CCC(O)CC1 + chlorine, ClCl ⇌ O=C(O)N1CCC(O)C(Cl)C1 + hydrogen chloride, Cl | chlorination of a saturated carbon | -134.3 | -131.4 |
| O=C(O)N1CCC(O)CC1 ⇌ O=C1CCN(C(=O)O)CC1 + hydrogen, [H][H] | loss of hydrogen from the alcohol | 65.6 | 27.7 |
| O=C(O)N1CCC(O)CC1 ⇌ O=C(O)N1CC=CCC1 + water, O | loss of water | 45.4 | -3.8 |
| O=C(O)N1CCC(O)CC1 + chlorine, ClCl ⇌ O=C(O)N1CCC(O)CC1Cl + hydrogen chloride, Cl | chlorination of a saturated carbon | -134.8 | -132.6 |
| O=C(O)N1CCC([N+](=O)[O-])CC1 + chlorine, ClCl ⇌ O=C(O)N1CCC(Cl)([N+](=O)[O-])CC1 + hydrogen chloride, Cl | chlorination of a saturated carbon | -113.4 | -108.9 |
| O=C(O)N1CCC([N+](=O)[O-])CC1 + methanol, CO ⇌ COC(=O)N1CCC([N+](=O)[O-])CC1 + water, O | esterification with methanol | -17.4 | -12.9 |
| O=C(O)N1CCC([N+](=O)[O-])CC1 + 3 hydrogen, [H][H] ⇌ NC1CCN(C(=O)O)CC1 + 2 water, O | reduction of the nitro group with hydrogen | -435.1 | -421.4 |
| O=C(O)N1CCC([N+](=O)[O-])CC1 + chlorine, ClCl ⇌ O=C(O)N1CCC([N+](=O)[O-])C(Cl)C1 + hydrogen chloride, Cl | chlorination of a saturated carbon | -121.5 | -118.9 |
| O=CC1CCN(C(=O)O)CC1 + water, O ⇌ O=C(O)N1CCC(C(O)O)CC1 | hydration of the carbonyl group | -32.7 | 15.8 |
| O=CC1CCN(C(=O)O)CC1 + hydroxylamine, NO ⇌ O=C(O)N1CCC(C=NO)CC1 + water, O | oxime formation | -55.3 | -49.6 |
| O=CC1CCN(C(=O)O)CC1 + methylamine, CN ⇌ CNC(=O)N1CCC(C=O)CC1 + water, O | condensation of the acid with methylamine | -12.6 | -7.3 |
| O=CC1CCN(C(=O)O)CC1 + methanol, CO ⇌ COC(O)C1CCN(C(=O)O)CC1 | addition of methanol to the carbonyl group | -52.6 | 1.1 |
| O=CC1CCN(C(F)(F)F)CC1 + hydrogen cyanide, C#N ⇌ N#CC(O)C1CCN(C(F)(F)F)CC1 | addition of hydrogen cyanide to the carbonyl group | -56.8 | -9.7 |
| O=CC1CCN(C(F)(F)F)CC1 + hydrogen, [H][H] ⇌ OCC1CCN(C(F)(F)F)CC1 | hydrogenation of the C=O bond | -74.3 | -37.8 |
| O=CC1CCN(C(F)(F)F)CC1 + methylamine, CN ⇌ CN=CC1CCN(C(F)(F)F)CC1 + water, O | imine formation with methylamine | -23.3 | -17.1 |
| O=CC1CCN(C(F)(F)F)CC1 + chlorine, ClCl ⇌ O=CC1CCN(C(F)(F)F)C(Cl)C1 + hydrogen chloride, Cl | chlorination of a saturated carbon | -134.0 | -130.7 |